Bond strengths of CCC#CCCN (computed, isolated molecules, 298.15 K, ±0.019 eV)

bond: radicals formed | bond dissociation enthalpy (eV)
- C-C: [CH2]C#CCC + [CH2]N | 3.112
- C-C: [CH3] + [CH2]C#CCCN | 3.399
- C-N: [CH2]CC#CCC + [NH2] | 3.787
- C-H: C[CH]C#CCCN + [H] | 3.833
- C-H: CCC#C[CH]CN + [H] | 3.870
- C-H: CCC#CC[CH]N + [H] | 4.016
- N-H: CCC#CCC[NH] + [H] | 4.349
- C-H: [CH2]CC#CCCN + [H] | 4.437
- C-C: [CH2]C + [C]#CCCN | 5.360
- C-C: [C]#CCC + [CH2]CN | 5.434